Computed conformers (gas phase, atoms numbered as in the SMILES, hydrogens last, ±0.4 kJ/mol)

N#CC[C@@H](O)/C=C/C(=O)OC(F)(F)F

| conformer | shape | ΔE (kJ/mol) |
| --- | --- | --- |
| 1 | C2-C3-C4-O5 59°; C3-C4-O5-H18 -65°; C3-C4-C6-C7 -121°; C6-C7-C8-O9 0°; C7-C8-O10-C11 -179° | 0.00 |
| 2 | C2-C3-C4-O5 -60°; C3-C4-O5-H18 59°; C3-C4-C6-C7 -129°; C6-C7-C8-O9 0°; C7-C8-O10-C11 180° | 3.02 |
| 3 | C2-C3-C4-O5 176°; C3-C4-O5-H18 -171°; C3-C4-C6-C7 -112°; C6-C7-C8-O9 2°; C7-C8-O10-C11 180° | 5.14 |
| 4 | C2-C3-C4-O5 174°; C3-C4-O5-H18 179°; C3-C4-C6-C7 110°; C6-C7-C8-O9 -3°; C7-C8-O10-C11 -179° | 5.66 |
| 5 | C2-C3-C4-O5 176°; C3-C4-O5-H18 180°; C3-C4-C6-C7 117°; C6-C7-C8-O9 -177°; C7-C8-O10-C11 -178° | 7.01 |

CSc1cc(O[Si](C)(C)CCc2ccccc2)nn1[Si](C)(C)C

| conformer | shape | ΔE (kJ/mol) |
| --- | --- | --- |
| 1 | C1-S2-C3-C4 -4°; C4-C5-O6-Si7 166°; C5-O6-Si7-C8 -170°; O6-Si7-C10-C11 -59°; Si7-C10-C11-C12 70° | 0.00 |
| 2 | C1-S2-C3-C4 81°; C4-C5-O6-Si7 177°; C5-O6-Si7-C8 63°; O6-Si7-C10-C11 40°; Si7-C10-C11-C12 59° | 6.06 |
| 3 | C1-S2-C3-C4 -12°; C4-C5-O6-Si7 164°; C5-O6-Si7-C8 71°; O6-Si7-C10-C11 39°; Si7-C10-C11-C12 58° | 9.40 |
| 4 | C1-S2-C3-C4 8°; C4-C5-O6-Si7 -174°; C5-O6-Si7-C8 178°; O6-Si7-C10-C11 -167°; Si7-C10-C11-C12 -61° | 9.65 |
| 5 | C1-S2-C3-C4 7°; C4-C5-O6-Si7 -180°; C5-O6-Si7-C8 63°; O6-Si7-C10-C11 -175°; Si7-C10-C11-C12 -177° | 14.84 |

NN[C@@H]1CN[C@H](NO)N1

| conformer | shape | ΔE (kJ/mol) |
| --- | --- | --- |
| 1 | H10-N1-N2-C3 29°; N1-N2-C3-C4 67°; N5-C6-N7-O8 -49°; C6-N7-O8-H19 -111° | 0.00 |
| 2 | H10-N1-N2-C3 -166°; N1-N2-C3-C4 56°; N5-C6-N7-O8 -51°; C6-N7-O8-H19 -114° | 0.73 |
| 3 | H10-N1-N2-C3 157°; N1-N2-C3-C4 177°; N5-C6-N7-O8 -174°; C6-N7-O8-H19 -127° | 8.13 |
| 4 | H10-N1-N2-C3 33°; N1-N2-C3-C4 -168°; N5-C6-N7-O8 -74°; C6-N7-O8-H19 126°; hydrogen bond N9-H···O8 2.18 Å | 18.57 |
| 5 | H10-N1-N2-C3 155°; N1-N2-C3-C4 -80°; N5-C6-N7-O8 -44°; C6-N7-O8-H19 -124°; hydrogen bond N5-H···O8 2.19 Å | 19.14 |

C[C@H]1CC[C@@H]([C@@H](CO)N(C#N)C[C@@H]2CCNC2)CC1

| conformer | shape | ΔE (kJ/mol) |
| --- | --- | --- |
| 1 | C4-C5-C6-C7 -178°; C5-C6-C7-O8 -176°; C6-C7-O8-H32 -167°; C5-C6-N9-C10 -69°; C6-N9-C12-C13 75°; C1 on C2 axial; C6 on C5 equatorial | 0.00 |
| 2 | C4-C5-C6-C7 176°; C5-C6-C7-O8 48°; C6-C7-O8-H32 62°; C5-C6-N9-C10 -56°; C6-N9-C12-C13 172°; C1 on C2 equatorial; C6 on C5 axial | 2.34 |
| 3 | C4-C5-C6-C7 173°; C5-C6-C7-O8 -89°; C6-C7-O8-H32 70°; C5-C6-N9-C10 -58°; C6-N9-C12-C13 -78°; C1 on C2 axial; C6 on C5 equatorial | 6.04 |
| 4 | C4-C5-C6-C7 166°; C5-C6-C7-O8 48°; C6-C7-O8-H32 84°; C5-C6-N9-C10 141°; C6-N9-C12-C13 155°; C1 on C2 axial; C6 on C5 equatorial | 6.36 |
| 5 | C4-C5-C6-C7 -178°; C5-C6-C7-O8 176°; C6-C7-O8-H32 -40°; C5-C6-N9-C10 96°; C6-N9-C12-C13 -168°; C1 on C2 equatorial; C6 on C5 axial; hydrogen bond O8-H···N9 2.23 Å | 9.47 |

C[C@H]1CC[C@H]([C@@H](CO)N(C#N)C[C@H]2CCNC2)CC1

| conformer | shape | ΔE (kJ/mol) |
| --- | --- | --- |
| 1 | C4-C5-C6-C7 176°; C5-C6-C7-O8 -166°; C6-C7-O8-H32 -164°; C5-C6-N9-C10 -80°; C6-N9-C12-C13 150°; C1 on C2 equatorial; C6 on C5 equatorial | 0.00 |
| 2 | C4-C5-C6-C7 63°; C5-C6-C7-O8 -178°; C6-C7-O8-H32 -174°; C5-C6-N9-C10 -61°; C6-N9-C12-C13 -155°; C1 on C2 axial; C6 on C5 axial | 4.01 |
| 3 | C4-C5-C6-C7 74°; C5-C6-C7-O8 -168°; C6-C7-O8-H32 -52°; C5-C6-N9-C10 150°; C6-N9-C12-C13 169°; C1 on C2 axial; C6 on C5 axial | 8.67 |
| 4 | C4-C5-C6-C7 53°; C5-C6-C7-O8 -178°; C6-C7-O8-H32 -169°; C5-C6-N9-C10 -67°; C6-N9-C12-C13 78°; C1 on C2 axial; C6 on C5 axial | 10.11 |
| 5 | C4-C5-C6-C7 -41°; C5-C6-C7-O8 -58°; C6-C7-O8-H32 178°; C5-C6-N9-C10 -77°; C6-N9-C12-C13 70°; C1 on C2 equatorial; C6 on C5 equatorial | 13.11 |